Calculated tautomers (gas phase, 298.15 K, ±3 kJ/mol)

tautomer A	tautomer B	ΔH (A to B) (kJ/mol)	ΔG (A to B) (kJ/mol)	B at equilibrium (%)
COCCC(O)C(O)[N+](=O)[O-]	COCCC(O)C(O)=[N+]([O-])O	54	57	<1
CC(=O)Nc1nc2ccc(C(N)=O)cc2[nH]1	CC(=O)NC1=Nc2cc(=C(N)O)ccc2=N1	143	143	<1
CC(=O)Nc1nc2ccc(C(N)=O)cc2[nH]1	C=C(O)N=C1N=c2ccc(=C(N)O)cc2N1	267	269	<1
CC(=O)Nc1nc2ccc(C(N)=O)cc2[nH]1	CC(=O)N=c1[nH]c2ccc(C(=N)O)cc2[nH]1	65	67	<1
CC(=O)Nc1nc2ccc(C(N)=O)cc2[nH]1	CC(=O)N=c1[nH]c2ccc(C(N)=O)cc2[nH]1	16	17	<1